Bond strengths (computed, gas phase, 298.15 K, from a machine-learned potential, ±2 kJ/mol):

**Oc1cccc(CCCl)c1**

| bond | radicals formed | bond dissociation enthalpy (kJ/mol) |
| --- | --- | --- |
| C-C | [CH2]c1cccc(O)c1 + [CH2]Cl | 321 |
| C-Cl | [CH2]Cc1cccc(O)c1 + chlorine atom ([Cl]) | 357 |
| O-H | [O]c1cccc(CCCl)c1 + hydrogen atom ([H]) | 368 |
| C-H | Oc1cccc([CH]CCl)c1 + hydrogen atom ([H]) | 370 |
| C-H | Oc1cccc(C[CH]Cl)c1 + hydrogen atom ([H]) | 411 |
| C-C | Oc1c[c]ccc1 + [CH2]CCl | 430 |
| C-O | hydroxyl radical ([OH]) + ClCCc1c[c]ccc1 | 467 |
| C-H | Oc1c[c]cc(CCCl)c1 + hydrogen atom ([H]) | 472 |
| C-H | Oc1[c]c(CCCl)ccc1 + hydrogen atom ([H]) | 475 |
| C-H | Oc1[c]ccc(CCCl)c1 + hydrogen atom ([H]) | 475 |
| C-H | Oc1cc[c]c(CCCl)c1 + hydrogen atom ([H]) | 476 |

**CS(=O)(=O)c1ccc(CCO)cc1C#CCl**

| bond | radicals formed | bond dissociation enthalpy (kJ/mol) |
| --- | --- | --- |
| C-S | methyl radical ([CH3]) + O=[S](=O)c1ccc(CCO)cc1C#CCl | 305 |
| C-C | [CH2]c1ccc(S(C)(=O)=O)c(C#CCl)c1 + [CH2]O | 316 |
| C-S | C[S](=O)=O + OCCc1cc[c]c(C#CCl)c1 | 345 |
| C-H | CS(=O)(=O)c1ccc([CH]CO)cc1C#CCl + hydrogen atom ([H]) | 376 |
| C-O | [CH2]Cc1ccc(S(C)(=O)=O)c(C#CCl)c1 + hydroxyl radical ([OH]) | 399 |
| C-H | CS(=O)(=O)c1ccc(C[CH]O)cc1C#CCl + hydrogen atom ([H]) | 400 |
| C-H | [CH2]S(=O)(=O)c1ccc(CCO)cc1C#CCl + hydrogen atom ([H]) | 437 |
| C-C | CS(=O)(=O)c1cc[c]cc1C#CCl + [CH2]CO | 438 |
| O-H | CS(=O)(=O)c1ccc(CC[O])cc1C#CCl + hydrogen atom ([H]) | 442 |
| C-Cl | [C]#Cc1cc(CCO)ccc1S(C)(=O)=O + chlorine atom ([Cl]) | 455 |
| C-H | CS(=O)(=O)c1c[c]c(CCO)cc1C#CCl + hydrogen atom ([H]) | 474 |
| C-H | CS(=O)(=O)c1ccc(CCO)[c]c1C#CCl + hydrogen atom ([H]) | 477 |
| C-H | CS(=O)(=O)c1[c]cc(CCO)cc1C#CCl + hydrogen atom ([H]) | 482 |
| C-C | CS(=O)(=O)c1[c]cc(CCO)cc1 + [C]#CCl | 581 |